Calculated bond lengths and angles (gas phase, atoms numbered as in the SMILES, hydrogens last)

C[C@@]12CCCC[C@H](F)[C@@H]1NCC[C@@H]2F:

| bond | length (Å) |
| --- | --- |
| C1-C2 | 1.531 |
| C2-C3 | 1.536 |
| C3-C4 | 1.531 |
| C4-C5 | 1.530 |
| C5-C6 | 1.537 |
| C6-C7 | 1.516 |
| C7-F8 | 1.397 |
| C7-C9 | 1.521 |
| C9-N10 | 1.456 |
| N10-C11 | 1.456 |
| C11-C12 | 1.527 |
| C12-C13 | 1.512 |
| C13-F14 | 1.397 |
| C9-C2 | 1.553 |
| C13-C2 | 1.535 |

| angle | value (degrees) |
| --- | --- |
| C1-C2-C3 | 109.8 |
| C1-C2-C9 | 110.7 |
| C1-C2-C13 | 107.0 |
| C3-C2-C9 | 114.1 |
| C3-C2-C13 | 109.9 |
| C9-C2-C13 | 105.0 |
| C2-C3-C4 | 117.2 |
| C3-C4-C5 | 113.9 |
| C4-C5-C6 | 116.4 |
| C5-C6-C7 | 115.7 |
| C6-C7-F8 | 106.7 |
| C6-C7-C9 | 116.7 |
| F8-C7-C9 | 108.0 |
| C7-C9-N10 | 111.1 |

C[C@@]12CCCC[C@@]1(CN(C#N)c1nccnn1)NCN[C@@H]2Cl:

| bond | length (Å) |
| --- | --- |
| C1-C2 | 1.546 |
| C2-C3 | 1.530 |
| C3-C4 | 1.531 |
| C4-C5 | 1.533 |
| C5-C6 | 1.536 |
| C6-C7 | 1.530 |
| C7-C8 | 1.550 |
| C8-N9 | 1.475 |
| N9-C10 | 1.346 |
| C10#N11 | 1.160 |
| N9-C12 | 1.383 |
| C12:N13 | 1.341 |
| N13:C14 | 1.317 |
| C14:C15 | 1.397 |
| C15:N16 | 1.325 |
| N16:N17 | 1.329 |
| C7-N18 | 1.464 |
| N18-C19 | 1.446 |
| C19-N20 | 1.466 |
| N20-C21 | 1.408 |
| C21-Cl22 | 1.878 |
| C7-C2 | 1.566 |
| N17:C12 | 1.333 |
| C21-C2 | 1.538 |

| angle | value (degrees) |
| --- | --- |
| C1-C2-C3 | 108.1 |
| C1-C2-C7 | 110.5 |
| C1-C2-C21 | 102.5 |
| C3-C2-C7 | 110.2 |
| C3-C2-C21 | 113.6 |
| C7-C2-C21 | 111.6 |
| C2-C3-C4 | 110.7 |
| C3-C4-C5 | 112.7 |
| C4-C5-C6 | 114.9 |
| C5-C6-C7 | 112.3 |
| C6-C7-C8 | 108.2 |
| C6-C7-N18 | 110.3 |
| C6-C7-C2 | 108.2 |
| C8-C7-N18 | 106.4 |

C[C@@]12CCCC[C@]1(CN(C#N)c1nccnn1)NCN[C@H]2Cl:

| bond | length (Å) |
| --- | --- |
| C1-C2 | 1.531 |
| C2-C3 | 1.538 |
| C3-C4 | 1.524 |
| C4-C5 | 1.523 |
| C5-C6 | 1.526 |
| C6-C7 | 1.541 |
| C7-C8 | 1.544 |
| C8-N9 | 1.473 |
| N9-C10 | 1.343 |
| C10#N11 | 1.160 |
| N9-C12 | 1.387 |
| C12:N13 | 1.335 |
| N13:C14 | 1.324 |
| C14:C15 | 1.391 |
| C15:N16 | 1.330 |
| N16:N17 | 1.321 |
| C7-N18 | 1.472 |
| N18-C19 | 1.457 |
| C19-N20 | 1.448 |
| N20-C21 | 1.442 |
| C21-Cl22 | 1.795 |
| C7-C2 | 1.575 |
| N17:C12 | 1.337 |
| C21-C2 | 1.548 |

| angle | value (degrees) |
| --- | --- |
| C1-C2-C3 | 108.7 |
| C1-C2-C7 | 111.1 |
| C1-C2-C21 | 110.0 |
| C3-C2-C7 | 110.5 |
| C3-C2-C21 | 110.6 |
| C7-C2-C21 | 106.0 |
| C2-C3-C4 | 114.5 |
| C3-C4-C5 | 110.3 |
| C4-C5-C6 | 110.5 |
| C5-C6-C7 | 113.9 |
| C6-C7-C8 | 110.7 |
| C6-C7-N18 | 112.7 |
| C6-C7-C2 | 110.9 |
| C8-C7-N18 | 106.7 |

C[C@@]12CCCC[C@@]1(Cl)[C@H](CN)[C@H]2CN:

| bond | length (Å) |
| --- | --- |
| C1-C2 | 1.538 |
| C2-C3 | 1.518 |
| C3-C4 | 1.549 |
| C4-C5 | 1.550 |
| C5-C6 | 1.547 |
| C6-C7 | 1.507 |
| C7-Cl8 | 1.836 |
| C7-C9 | 1.546 |
| C9-C10 | 1.513 |
| C10-N11 | 1.464 |
| C9-C12 | 1.566 |
| C12-C13 | 1.513 |
| C13-N14 | 1.467 |
| C7-C2 | 1.543 |
| C12-C2 | 1.559 |

| angle | value (degrees) |
| --- | --- |
| C1-C2-C3 | 108.5 |
| C1-C2-C7 | 112.0 |
| C1-C2-C12 | 108.4 |
| C3-C2-C7 | 110.8 |
| C3-C2-C12 | 128.3 |
| C7-C2-C12 | 86.9 |
| C2-C3-C4 | 107.4 |
| C3-C4-C5 | 116.8 |
| C4-C5-C6 | 116.9 |
| C5-C6-C7 | 107.1 |
| C6-C7-Cl8 | 105.9 |
| C6-C7-C9 | 132.2 |
| C6-C7-C2 | 112.1 |
| Cl8-C7-C9 | 105.9 |